**Electron affinities of radicals (computed, gas phase, 298.15 K, from a machine-learned potential, ±2 kJ/mol)**

radical,anion,electron affinity (kJ/mol)
[CH2]C(=O)NC(C)CCCC,[CH2-]C(=O)NC(C)CCCC,151.0
CS(=O)[CH]O[SiH2]c1ccncc1,CS(=O)[CH-]O[SiH2]c1ccncc1,176.4
N#C[CH]OC(=O)C=Cc1ccco1,N#C[CH-]OC(=O)C=Cc1ccco1,179.9
CN(C)CNC(=O)O[CH]C=O,CN(C)CNC(=O)O[CH-]C=O,185.7
C=C(C)Cc1cccc(CC[O])c1,C=C(C)Cc1cccc(CC[O-])c1,200.8
[CH2]S(=O)c1ccc(C(=C)C)s1,C=C(C)c1ccc(S([CH2-])=O)s1,216.1
Nc1cncnc1C(=O)[C]1CCNCC1CCO,Nc1cncnc1C(=O)[C-]1CCNCC1CCO,236.1
CCCCC(C)[N]C(C)=O,CCCCC(C)[N-]C(C)=O,261.6
[NH]c1cncnc1C(=O)C1CCNCC1CCO,[NH-]c1cncnc1C(=O)C1CCNCC1CCO,292.7
CN(C)C[N]C(=O)OCC=O,CN(C)C[N-]C(=O)OCC=O,302.9
CC(C)(C)COC(=O)[CH]P(=O)(O)O,CC(C)(C)COC(=O)[CH-]P(=O)(O)O,307.5
CC(C)(C)COC(=O)CP([O])(=O)O,CC(C)(C)COC(=O)CP(=O)([O-])O,437.7